# Bonds broken and formed (calculated, gas phase, 298.15 K, bond dissociation enthalpies in kJ/mol, from a machine-learned potential, ±2 kJ/mol)

C=CN1CC(OC(C)=O)CC1=O + Cl (hydrogen chloride) → C=CCl (vinyl chloride) + CC(=O)OC1CNC(=O)C1
Broken: C-N in C=CN1CC(OC(C)=O)CC1=O 463.8, Cl-H in Cl (hydrogen chloride) 431.1
Formed: C-Cl in C=CCl (vinyl chloride) 396.0, N-H in CC(=O)OC1CNC(=O)C1 453.2
ΔH = 894.9 - 849.2 = 45.7 kJ/mol

Brc1ccn[nH]1 + C (methane) → CBr (bromomethane) + c1cn[nH]c1
Broken: Br-C in Brc1ccn[nH]1 359.4, C-H in C (methane) 438.0
Formed: Br-C in CBr (bromomethane) 293.5, C-H in c1cn[nH]c1 500.7
ΔH = 797.4 - 794.2 = 3.2 kJ/mol

CS(=O)(=O)CC(=O)NCC(N)=O + N (ammonia) → NNCC(N)=O + CS(=O)(=O)CC=O
Broken: N-C in CS(=O)(=O)CC(=O)NCC(N)=O 425.9, N-H in N (ammonia) 448.6
Formed: N-N in NNCC(N)=O 268.9, C-H in CS(=O)(=O)CC=O 380.8
ΔH = 874.5 - 649.7 = 224.8 kJ/mol

NC(=O)c1c[nH]c(S)n1 + N (ammonia) → NC(N)=O (urea) + Sc1ncc[nH]1
Broken: C-C in NC(=O)c1c[nH]c(S)n1 463.0, N-H in N (ammonia) 448.6
Formed: C-N in NC(N)=O (urea) 405.5, C-H in Sc1ncc[nH]1 493.4
ΔH = 911.6 - 898.9 = 12.7 kJ/mol

CC(C)(C)c1ccc(Cl)nn1 + Cl (hydrogen chloride) → CCl (chloromethane) + CC(C)c1ccc(Cl)nn1
Broken: C-C in CC(C)(C)c1ccc(Cl)nn1 318.6, Cl-H in Cl (hydrogen chloride) 431.1
Formed: C-Cl in CCl (chloromethane) 349.7, C-H in CC(C)c1ccc(Cl)nn1 361.8
ΔH = 749.7 - 711.5 = 38.2 kJ/mol

OCc1cc2ccc(S)cc2o1 + [H][H] (hydrogen) → CO (methanol) + Sc1ccc2ccoc2c1
Broken: C-C in OCc1cc2ccc(S)cc2o1 452.5, H-H in [H][H] (hydrogen) 435.4
Formed: C-H in CO (methanol) 401.6, C-H in Sc1ccc2ccoc2c1 500.9
ΔH = 887.9 - 902.5 = -14.6 kJ/mol